## Computed reaction thermochemistry (isolated molecules, 298.15 K, from a machine-learned potential, ±3 kJ/mol)

| reaction | type | heat of reaction (kJ/mol) | Gibbs energy of reaction (kJ/mol) | log10 K |
| --- | --- | --- | --- | --- |
| CC(C)C1CCN(C=O)C(=O)C1 + C (methane) -> CC1CCN(C=O)C(=O)C1 + CCC (propane) | exchange of groups with methane | 12.6 | 4.7 | -0.8 |
| CC(C)C1CCN(CN)C(=O)C1 + ClCl (chlorine) -> CC(C)(Cl)C1CCN(CN)C(=O)C1 + Cl (hydrogen chloride) | chlorination of a saturated carbon | -138.8 | -133.4 | 23.4 |
| CC(C)C1CCN(Cc2ccccc2)C(=O)C1 + ClCl (chlorine) -> CC(C)C1CCN(Cc2cccc(Cl)c2)C(=O)C1 + Cl (hydrogen chloride) | chlorination of the aromatic ring | -124.0 | -120.5 | 21.1 |